# Calculated addition of methanol to the carbonyl group with CO by substituent (gas phase, 298.15 K, ±2 kJ/mol)

substituent	molecule	product	reaction enthalpy (kJ/mol)
chloro	O=C(CCl)CB(O)O	COC(O)(CCl)CB(O)O	-34.1
chloromethyl	O=C(CCCl)CB(O)O	COC(O)(CCCl)CB(O)O	-33.7
H	CC(=O)CB(O)O	COC(C)(O)CB(O)O	-29.9
hydroxymethyl	O=C(CCO)CB(O)O	COC(O)(CCO)CB(O)O	-27.9
hydroxy	O=C(CO)CB(O)O	COC(O)(CO)CB(O)O	-24.8
methyl	CCC(=O)CB(O)O	CCC(O)(CB(O)O)OC	-24.2